A distorted molecule: calculated forces (eV/Å, ±0.009) and positions (Å); atoms in the order of the SMILES, hydrogens last

## [N-]=[N+]=N/C=C/C(N)=O

Energy above the relaxed shape: 0.14 eV

12
forces, positions
N 0.32 -0.17 0.07 -3.33 0.52 -2.67
N -1.00 0.73 -0.42 -2.49 0.06 -2.06
N 0.08 -1.07 -0.12 -1.65 -0.57 -1.43
C 0.43 0.35 0.08 -0.80 0.15 -0.62
C 0.27 1.80 0.65 0.16 -0.48 0.07
C 0.00 0.11 -0.26 1.05 0.41 0.93
N -0.49 0.58 -0.30 1.97 -0.34 1.63
O 0.08 -2.33 -0.03 0.99 1.65 0.99
H 0.10 -0.12 0.16 -0.90 1.23 -0.59
H 0.07 -0.43 -0.01 0.29 -1.54 0.05
H 0.50 0.44 0.45 2.60 0.16 2.21
H -0.36 0.11 -0.26 2.09 -1.33 1.58

Bond to hydrogen, length, relaxed length, force on H away from its neighbour:
C4–H9 1.09 1.08 -0.12
C5–H10 1.07 1.08 0.44
N7–H11 0.99 1.01 0.80
N7–H12 1.00 0.99 -0.14